Molecules in contact (calculated, isolated molecules, best geometry found, against the relaxed molecules far apart, machine-learned potential, ±0.004 eV)

pair: energy gained on contact (eV)
indole, c1ccc2[nH]ccc2c1 with nitrogen, N#N: 0.085

18
c1ccc2[nH]ccc2c1 and N#N, energy gained on contact 0.085 eV
C 0.9681 1.7756 -1.1633
C 1.8395 0.6724 -1.2202
C 1.4408 -0.5802 -0.7895
C 0.1412 -0.7043 -0.2982
N -0.5139 -1.8011 0.2057
C -1.7828 -1.4327 0.5916
C -1.9694 -0.1035 0.3404
C -0.7499 0.3879 -0.2299
C -0.3181 1.6452 -0.6745
H 1.3156 2.7390 -1.5076
H 2.8398 0.8073 -1.6063
H 2.1121 -1.4267 -0.8313
H -0.1200 -2.7158 0.3094
H -2.4549 -2.1577 1.0159
H -2.8673 0.4550 0.5383
H -0.9796 2.4994 -0.6319
N 0.8136 -0.5040 2.8931
N 0.2853 0.4441 3.0581